## Enthalpies of isomers of C11H17O4P, calculated (isolated molecules, 298.15 K, ±0.7 kcal/mol)

isomer	relative enthalpy (kcal/mol)
O=P(O)(O)OCCCCCc1ccccc1	2.4
C[C@H](CCCc1ccccc1)OP(=O)(O)O	0.0
COP(=O)(OC)O[C@H](C)Cc1ccccc1	24.3